## Computed conformers (gas phase, atoms numbered as in the SMILES, hydrogens last, ±0.1 kcal/mol)

### CO/C(COc1ccccc1)=N/CC(C)=O

conformer: shape | energy above the lowest (kcal/mol)
1: C1-O2-C3-C4 -175°; O2-C3-C4-O5 -153°; C3-C4-O5-C6 71°; C4-O5-C6-C7 179°; C3-N12-C13-C14 55° | 0.00
2: C1-O2-C3-C4 -174°; O2-C3-C4-O5 -149°; C3-C4-O5-C6 -174°; C4-O5-C6-C7 -179°; C3-N12-C13-C14 53° | 1.11
3: C1-O2-C3-C4 -177°; O2-C3-C4-O5 -139°; C3-C4-O5-C6 65°; C4-O5-C6-C7 -174°; C3-N12-C13-C14 157° | 1.47
4: C1-O2-C3-C4 180°; O2-C3-C4-O5 112°; C3-C4-O5-C6 179°; C4-O5-C6-C7 179°; C3-N12-C13-C14 -80° | 2.07

### CO/C(COc1ccccc1)=N\CC(C)=O

1: C1-O2-C3-C4 34°; O2-C3-C4-O5 47°; C3-C4-O5-C6 73°; C4-O5-C6-C7 180°; C3-N12-C13-C14 67° | 0.00
2: C1-O2-C3-C4 -1°; O2-C3-C4-O5 57°; C3-C4-O5-C6 74°; C4-O5-C6-C7 -2°; C3-N12-C13-C14 -175° | 0.97
3: C1-O2-C3-C4 31°; O2-C3-C4-O5 54°; C3-C4-O5-C6 -176°; C4-O5-C6-C7 178°; C3-N12-C13-C14 68° | 1.06
4: C1-O2-C3-C4 -3°; O2-C3-C4-O5 55°; C3-C4-O5-C6 74°; C4-O5-C6-C7 178°; C3-N12-C13-C14 73° | 1.79

### CO/C(COc1ccccc1)=N/CC(F)(F)F

1: C1-O2-C3-C4 -176°; O2-C3-C4-O5 -143°; C3-C4-O5-C6 65°; C4-O5-C6-C7 5°; C3-N12-C13-C14 157° | 0.00
2: C1-O2-C3-C4 177°; O2-C3-C4-O5 140°; C3-C4-O5-C6 -66°; C4-O5-C6-C7 -4°; C3-N12-C13-C14 -155° | 0.01
3: C1-O2-C3-C4 -179°; O2-C3-C4-O5 -130°; C3-C4-O5-C6 71°; C4-O5-C6-C7 1°; C3-N12-C13-C14 -123° | 1.12
4: C1-O2-C3-C4 -177°; O2-C3-C4-O5 -128°; C3-C4-O5-C6 -175°; C4-O5-C6-C7 -4°; C3-N12-C13-C14 150° | 1.29
5: C1-O2-C3-C4 -179°; O2-C3-C4-O5 -114°; C3-C4-O5-C6 -179°; C4-O5-C6-C7 -180°; C3-N12-C13-C14 110° | 1.51

### CO/C(COc1ccccc1)=N/CC(F)F

1: C1-O2-C3-C4 -178°; O2-C3-C4-O5 -139°; C3-C4-O5-C6 66°; C4-O5-C6-C7 -177°; C3-N12-C13-C14 151° | 0.00
2: C1-O2-C3-C4 -178°; O2-C3-C4-O5 -125°; C3-C4-O5-C6 -175°; C4-O5-C6-C7 -4°; C3-N12-C13-C14 145° | 1.17
3: C1-O2-C3-C4 -179°; O2-C3-C4-O5 -114°; C3-C4-O5-C6 -177°; C4-O5-C6-C7 179°; C3-N12-C13-C14 107° | 1.18
4: C1-O2-C3-C4 178°; O2-C3-C4-O5 127°; C3-C4-O5-C6 169°; C4-O5-C6-C7 15°; C3-N12-C13-C14 102° | 1.91
5: C1-O2-C3-C4 -179°; O2-C3-C4-O5 -121°; C3-C4-O5-C6 -175°; C4-O5-C6-C7 -3°; C3-N12-C13-C14 170° | 2.21